Geometry of O=C[C@H]1CCC[C@@]2(Cc3ncnc4c3CCCS4)NCCCC[C@H]12, C19H27N3OS, calculated (gas phase, Å, at the energy minimum):

Rotational constants (GHz): 0.396, 0.137, 0.116

51
O=C[C@H]1CCC[C@@]2(Cc3ncnc4c3CCCS4)NCCCC[C@H]12
H 2.091 1.071 -1.700
C 0.396 -1.552 -2.658
C -1.422 -1.360 4.070
N 2.448 -2.603 2.851
H 1.522 -1.443 -4.485
H -1.643 -1.069 0.328
N 2.358 -1.186 0.950
C -0.754 2.418 -1.271
C 1.322 -2.045 3.306
H -2.332 -0.852 4.392
C 1.309 1.353 -2.410
H -0.234 2.821 -0.400
C -0.578 -1.689 5.285
H 2.409 0.865 -4.195
H -2.032 1.289 1.019
C 1.524 -0.958 -3.506
H 0.670 0.813 -4.381
S 0.855 -2.704 4.859
H 0.438 -2.638 -2.753
C -0.740 3.483 -2.333
C -0.083 1.142 -1.799
H -3.428 0.711 0.147
H 1.439 -1.309 -0.930
H 2.468 -1.235 -3.026
H -1.718 -2.284 3.570
H -2.737 1.874 -1.878
H -0.735 0.806 -2.615
N 0.478 -1.235 -1.238
H -0.582 -1.256 -3.045
H -2.705 3.018 -0.544
H 1.519 1.033 0.218
H -1.313 -0.234 2.257
C 0.652 0.448 0.527
C -0.668 -0.461 3.101
O -0.374 4.622 -2.174
C -2.372 0.962 0.034
C -0.122 0.004 -0.746
C -1.596 -0.274 -0.417
H 3.813 -2.590 1.321
C -2.224 2.123 -0.943
H -2.060 -0.679 -1.321
H -0.453 0.494 3.593
C 1.205 -0.655 1.392
H 1.468 2.411 -2.627
C 1.487 0.554 -3.701
H -0.241 -0.776 5.777
H -1.131 3.154 -3.319
H 0.023 1.106 1.121
C 0.618 -1.062 2.595
C 2.900 -2.144 1.692
H -1.133 -2.280 6.011